(LiBH4)2 clusters (machine-learned potential, ±0.05 eV), computed

isomer,shape,neighbours per atom,relative energy (eV)
A,long,2.7,0.0
B,long,2.5,0.8
C,flattened,2.3,1.5

Isomer A (Å):
H (-0.20, 0.19, -1.28); B (-0.93, -0.64, -0.74); H (-0.27, -1.28, 0.10); H (0.18, -0.36, 2.77); H (1.35, 1.24, 3.03); Li (-1.07, -0.24, 1.47); H (-1.83, -0.04, -0.17); Li (1.06, 0.06, 0.02); H (0.26, 1.11, 1.38); H (-1.36, -1.41, -1.54); B (0.91, 0.47, 2.23); H (1.82, -0.14, 1.66)

Neighbours:
B: 2 with 4 H
H: 4 with 1 B and 1 Li, 2 with 1 B and 2 Li, 2 with 1 B
Li: 2 with 4 H

Isomer B (Å):
H (2.85, 1.42, 1.31); H (1.13, 2.45, 1.29); H (1.58, 1.09, -0.15); B (2.00, 1.96, 0.62); H (2.55, 2.80, -0.09); Li (-0.28, 1.49, 0.33); H (-2.84, 0.15, -0.95); H (-2.15, 1.58, 0.31); H (-1.18, -0.14, 0.17); B (-1.87, 0.66, -0.47); H (-1.11, 1.15, -1.32); Li (3.43, 1.19, -0.46)

Neighbours:
B: 1 with 4 H and 1 Li, 1 with 4 H
H: 6 with 1 B and 1 Li, 2 with 1 B
Li: 1 with 1 B and 3 H, 1 with 3 H

Isomer C (Å):
H -0.706 -0.880 0.126
B -0.876 0.269 -0.156
H -0.982 0.439 -1.353
Li -0.592 3.556 -0.559
H -1.758 0.779 0.502
H 0.293 0.666 0.256
H 0.739 2.296 -0.936
H -0.004 2.593 0.940
H -2.142 3.312 -1.184
B 0.682 1.906 0.212
H 1.765 1.697 0.671
Li -2.381 1.646 -1.035

Neighbours:
B: 2 with 4 H
H: 4 with 1 B and 1 Li, 2 with 1 B, 1 with 2 B, 1 with 2 Li
Li: 2 with 3 H


CdCl2 clusters (machine-learned potential, ±0.5 kcal/mol)

isomer  shape     neighbours per atom  relative energy (kcal/mol)
A       straight  1.3                  0
B       flat      1.3                  77

Isomer A (Å):
atom,x,y,z
Cd,0.016,3.555,-1.137
Cl,-0.893,3.521,0.923
Cl,0.925,3.586,-3.199

Neighbours:
Cd: 1 with 2 Cl
Cl: 2 with 1 Cd

Isomer B (Å):
Cl -1.000 0.840 0.650
Cl 0.443 -1.351 0.636
Cd 0.535 0.292 -1.290

Neighbours:
Cd: 1 with 2 Cl
Cl: 2 with 1 Cd